Computed conformers (gas phase, atoms numbered as in the SMILES, hydrogens last, ±0.004 eV)

OB(O)COCOCCCl:

conformer,shape,ΔE (eV)
1,H11-O1-B2-O3 0°; O1-B2-O3-H12 -180°; O1-B2-C4-O5 179°; B2-C4-O5-C6 -178°; C4-O5-C6-O7 -66°; hydrogen bond O3-H···O5 2.17 Å,0.000
2,H11-O1-B2-O3 179°; O1-B2-O3-H12 -1°; O1-B2-C4-O5 -1°; B2-C4-O5-C6 -179°; C4-O5-C6-O7 69°; hydrogen bond O1-H···O5 2.17 Å,0.010
3,H11-O1-B2-O3 -180°; O1-B2-O3-H12 0°; O1-B2-C4-O5 0°; B2-C4-O5-C6 -178°; C4-O5-C6-O7 -66°; hydrogen bond O1-H···O5 2.17 Å,0.036

C=C[C@H](Cl)S/C=C/[C@@H]1CO1:

conformer,shape,ΔE (eV)
1,C1-C2-C3-Cl4 4°; C2-C3-S5-C6 58°; C3-S5-C6-C7 -171°; C6-C7-C8-C9 -154°,0.000
2,C1-C2-C3-Cl4 -117°; C2-C3-S5-C6 61°; C3-S5-C6-C7 -141°; C6-C7-C8-C9 -155°,0.003
3,C1-C2-C3-Cl4 7°; C2-C3-S5-C6 58°; C3-S5-C6-C7 -157°; C6-C7-C8-C9 65°,0.003
4,C1-C2-C3-Cl4 -120°; C2-C3-S5-C6 -178°; C3-S5-C6-C7 -153°; C6-C7-C8-C9 -156°,0.006
5,C1-C2-C3-Cl4 -117°; C2-C3-S5-C6 59°; C3-S5-C6-C7 -148°; C6-C7-C8-C9 63°,0.009

C=C[C@H](Cl)S/C=C\[C@H]1CO1:

conformer,shape,ΔE (eV)
1,C1-C2-C3-Cl4 -120°; C2-C3-S5-C6 -177°; C3-S5-C6-C7 147°; C6-C7-C8-C9 144°,0.000
2,C1-C2-C3-Cl4 6°; C2-C3-S5-C6 61°; C3-S5-C6-C7 154°; C6-C7-C8-C9 141°,0.002
3,C1-C2-C3-Cl4 9°; C2-C3-S5-C6 -167°; C3-S5-C6-C7 146°; C6-C7-C8-C9 143°,0.012
4,C1-C2-C3-Cl4 5°; C2-C3-S5-C6 58°; C3-S5-C6-C7 -156°; C6-C7-C8-C9 153°,0.030
5,C1-C2-C3-Cl4 6°; C2-C3-S5-C6 59°; C3-S5-C6-C7 -175°; C6-C7-C8-C9 88°,0.082

O/N=C/c1ccc(Cl)c(/C=C/CSc2ncc(NO)nn2)c1Cl:

conformer,shape,ΔE (eV)
1,H24-O1-N2-C3 -180°; N2-C3-C4-C5 2°; C7-C9-C10-C11 -53°; C10-C11-C12-S13 111°; C11-C12-S13-C14 -75°,0.000
2,H24-O1-N2-C3 180°; N2-C3-C4-C5 0°; C7-C9-C10-C11 -60°; C10-C11-C12-S13 -114°; C11-C12-S13-C14 67°,0.005
3,H24-O1-N2-C3 180°; N2-C3-C4-C5 -4°; C7-C9-C10-C11 -128°; C10-C11-C12-S13 -113°; C11-C12-S13-C14 72°,0.046
4,H24-O1-N2-C3 180°; N2-C3-C4-C5 -2°; C7-C9-C10-C11 50°; C10-C11-C12-S13 108°; C11-C12-S13-C14 75°,0.052
5,H24-O1-N2-C3 180°; N2-C3-C4-C5 -3°; C7-C9-C10-C11 -130°; C10-C11-C12-S13 -111°; C11-C12-S13-C14 -76°,0.072

O/N=C\c1ccc(Cl)c(/C=C\CSc2ncc(NO)nn2)c1Cl:

conformer,shape,ΔE (eV)
1,H24-O1-N2-C3 178°; N2-C3-C4-C5 37°; C7-C9-C10-C11 -69°; C10-C11-C12-S13 -115°; C11-C12-S13-C14 82°; hydrogen bond O19-H···N2 2.08 Å,0.000
2,H24-O1-N2-C3 179°; N2-C3-C4-C5 41°; C7-C9-C10-C11 -67°; C10-C11-C12-S13 -18°; C11-C12-S13-C14 -62°,0.200
3,H24-O1-N2-C3 -176°; N2-C3-C4-C5 -33°; C7-C9-C10-C11 -117°; C10-C11-C12-S13 118°; C11-C12-S13-C14 77°,0.236
4,H24-O1-N2-C3 -176°; N2-C3-C4-C5 -33°; C7-C9-C10-C11 -70°; C10-C11-C12-S13 -106°; C11-C12-S13-C14 -175°,0.260
5,H24-O1-N2-C3 -176°; N2-C3-C4-C5 -33°; C7-C9-C10-C11 -73°; C10-C11-C12-S13 -98°; C11-C12-S13-C14 -174°,0.262

CCO[C@H]1CC[C@H](CCN)[C@@H](Sc2coc(N)c2)C[C@H]([N+](=O)[O-])C1:

conformer,shape,ΔE (eV)
1,C1-C2-O3-C4 68°; C2-O3-C4-C5 134°; C6-C7-C8-C9 64°; C7-C8-C9-N10 62°; C8-C9-N10-H40 -70°,0.000
2,C1-C2-O3-C4 -179°; C2-O3-C4-C5 158°; C6-C7-C8-C9 158°; C7-C8-C9-N10 174°; C8-C9-N10-H40 -180°,0.130
3,C1-C2-O3-C4 -177°; C2-O3-C4-C5 161°; C6-C7-C8-C9 158°; C7-C8-C9-N10 177°; C8-C9-N10-H40 -66°,0.131
4,C1-C2-O3-C4 171°; C2-O3-C4-C5 67°; C6-C7-C8-C9 156°; C7-C8-C9-N10 -69°; C8-C9-N10-H40 -73°,0.149
5,C1-C2-O3-C4 -83°; C2-O3-C4-C5 158°; C6-C7-C8-C9 83°; C7-C8-C9-N10 -64°; C8-C9-N10-H40 -70°,0.156